## Calculated deprotonation enthalpies (isolated molecules, 298.15 K, ±1.9 kJ/mol)

### O=C1CC(C(=O)O)N1

ion formed	atom	deprotonation enthalpy (kJ/mol)
O=C1CC(C(=O)[O-])N1	O	1386
O=C1CC(C(=O)O)[N-]1	N	1417
O=C1[CH-]C(C(=O)O)N1	C	1493
O=C1C[C-](C(=O)O)N1	C	1521

### O=C1CC(C(F)(F)F)N1

ion formed	atom	deprotonation enthalpy (kJ/mol)
O=C1CC(C(F)(F)F)[N-]1	N	1450
O=C1[CH-]C(C(F)(F)F)N1	C	1517

### O=C1CC(C2CC2)N1

ion formed	atom	deprotonation enthalpy (kJ/mol)
O=C1CC(C2CC2)[N-]1	N	1492
O=C1[CH-]C(C2CC2)N1	C	1564

### O=C1CC(C2CCC2)N1

ion formed	atom	deprotonation enthalpy (kJ/mol)
O=C1CC(C2CCC2)[N-]1	N	1493
O=C1[CH-]C(C2CCC2)N1	C	1561

### O=C1CC(C2CO2)N1

ion formed	atom	deprotonation enthalpy (kJ/mol)
O=C1CC(C2CO2)[N-]1	N	1479
O=C1[CH-]C(C2CO2)N1	C	1545

### O=C1CC(CCl)N1

ion formed	atom	deprotonation enthalpy (kJ/mol)
O=C1CC(CCl)[N-]1	N	1466
O=C1[CH-]C(CCl)N1	C	1533